## Isomers, calculated (gas phase, 298.15 K)

### C7H16N2O (±0.2 kcal/mol)

isomer,enthalpy above the lowest of these (kcal/mol)
CN[C@H]1COC[C@H]1N(C)C,0.0
CN[C@H]1COC[C@@H]1N(C)C,1.5

### C6H8N2O3 (±0.5 kcal/mol)

isomer,enthalpy above the lowest of these (kcal/mol)
CC(=O)Oc1coc(CN)n1,0.0
CO/C(CC#N)=N/CC(=O)O,2.7
COCc1cc(C(=O)O)n[nH]1,4.2
CC(=O)Nc1cc(CO)on1,19.0

### C12H16N6O3 (±0.3 kcal/mol)

isomer,enthalpy above the lowest of these (kcal/mol)
O=C(O)N(C(=O)[C@H]1CN[C@@H]2CNC[C@H]2C1)c1cnnnc1,0.0
O=C(O)N(C(=O)[C@H]1CN[C@@H]2CNC[C@@H]2C1)c1cnnnc1,2.0
O=C(O)N(C(=O)[C@H]1CN[C@H]2CNC[C@H]2C1)c1cnnnc1,2.4
O=C(O)N(C(=O)[C@H]1CN[C@H]2CNC[C@@H]2C1)c1cnnnc1,2.5

### C13H29N3O3S (±0.3 kcal/mol)

isomer,enthalpy above the lowest of these (kcal/mol)
CCCCS(=O)(=O)[C@]1(N)[C@@H](CCCOCN)CC[C@H]1N,0.0
CCCCS(=O)(=O)[C@]1(N)[C@@H](CCCOCN)CC[C@@H]1N,2.1
CCCCS(=O)(=O)[C@]1(N)[C@H](CCCOCN)CC[C@H]1N,3.8
CCCCS(=O)(=O)[C@]1(N)[C@H](CCCOCN)CC[C@@H]1N,4.4